Reaction enthalpies from bond strengths, calculated (gas phase, 298.15 K, bond dissociation enthalpies in kJ/mol, ±3 kJ/mol)

NC(=O)C(NC(=O)c1ccccc1)C(=O)O + water, O → NC(=O)C(O)C(=O)O + carbamoylbenzene, NC(=O)c1ccccc1: ΔH 28 kJ/mol
  broken: C-N in NC(=O)C(NC(=O)c1ccccc1)C(=O)O 378, O-H in water, O 496
  formed: C-O in NC(=O)C(O)C(=O)O 384, N-H in carbamoylbenzene, NC(=O)c1ccccc1 462

NC(=O)CNC(=O)c1ccccc1 + methane, C → CCNC(=O)c1ccccc1 + formamide, NC=O: ΔH 41 kJ/mol
  broken: C-C in NC(=O)CNC(=O)c1ccccc1 344, C-H in methane, C 438
  formed: C-C in CCNC(=O)c1ccccc1 348, C-H in formamide, NC=O 393